# Computed effects of one substituent (gas phase, 298.15 K, ±0.6 kcal/mol)

## Bond dissociation enthalpy

substituent: molecule | product | bond dissociation enthalpy (kcal/mol)
- nitro: CS(=O)(=O)CSC[N+](=O)[O-] | [CH2]S(C)(=O)=O + O=[N+]([O-])C[S] | 78.3
- hydroxy: CS(=O)(=O)CSCO | [CH2]S(C)(=O)=O + OC[S] | 79.9
- fluoro: CS(=O)(=O)CSCF | [CH2]S(C)(=O)=O + FC[S] | 76.5
- methylthio: CSCSCS(C)(=O)=O | CSC[S] + [CH2]S(C)(=O)=O | 78.1
- amino: CS(=O)(=O)CSCN | [CH2]S(C)(=O)=O + NC[S] | 78.1
- acetoxy: CC(=O)OCSCS(C)(=O)=O | CC(=O)OC[S] + [CH2]S(C)(=O)=O | 77.3
- phenyl: CS(=O)(=O)CSCc1ccccc1 | [CH2]S(C)(=O)=O + [S]Cc1ccccc1 | 80.2
- methoxycarbonyl: COC(=O)CSCS(C)(=O)=O | COC(=O)C[S] + [CH2]S(C)(=O)=O | 78.9
- ethynyl: C#CCSCS(C)(=O)=O | C#CC[S] + [CH2]S(C)(=O)=O | 78.8
- vinyl: C=CCSCS(C)(=O)=O | C=CC[S] + [CH2]S(C)(=O)=O | 79.5
- trifluoromethyl: CS(=O)(=O)CSCC(F)(F)F | [CH2]S(C)(=O)=O + FC(F)(F)C[S] | 77.5
- chloro: CS(=O)(=O)CSCCl | [CH2]S(C)(=O)=O + [S]CCl | 78.1
- isopropyl: CC(C)CSCS(C)(=O)=O | CC(C)C[S] + [CH2]S(C)(=O)=O | 76.4
- hydroxymethyl: CS(=O)(=O)CSCCO | [CH2]S(C)(=O)=O + OCC[S] | 77.7
- acetyl: CC(=O)CSCS(C)(=O)=O | CC(=O)C[S] + [CH2]S(C)(=O)=O | 79.0
- methyl: CCSCS(C)(=O)=O | CC[S] + [CH2]S(C)(=O)=O | 77.0
- tert-butyl: CC(C)(C)CSCS(C)(=O)=O | CC(C)(C)C[S] + [CH2]S(C)(=O)=O | 76.4
- carbamoyl: CS(=O)(=O)CSCC(N)=O | [CH2]S(C)(=O)=O + NC(=O)C[S] | 78.3
- cyclopropyl: CS(=O)(=O)CSCC1CC1 | [CH2]S(C)(=O)=O + [S]CC1CC1 | 78.6
- methylsulfonyl: CS(=O)(=O)CSCS(C)(=O)=O | [CH2]S(C)(=O)=O + CS(=O)(=O)C[S] | 79.0
- methoxy: COCSCS(C)(=O)=O | COC[S] + [CH2]S(C)(=O)=O | 76.1
- 2-hydroxyethyl: CS(=O)(=O)CSCCCO | [CH2]S(C)(=O)=O + OCCC[S] | 77.0
- benzyl: CS(=O)(=O)CSCCc1ccccc1 | [CH2]S(C)(=O)=O + [S]CCc1ccccc1 | 78.7
- formyl: CS(=O)(=O)CSCC=O | [CH2]S(C)(=O)=O + O=CC[S] | 77.4
- acetamido: CC(=O)NCSCS(C)(=O)=O | CC(=O)NC[S] + [CH2]S(C)(=O)=O | 80.4
- mercapto: CS(=O)(=O)CSCS | [CH2]S(C)(=O)=O + [S]CS | 78.1
- bromo: CS(=O)(=O)CSCBr | [CH2]S(C)(=O)=O + [S]CBr | 78.4
- carboxy: CS(=O)(=O)CSCC(=O)O | [CH2]S(C)(=O)=O + O=C(O)C[S] | 78.7
- dimethylamino: CN(C)CSCS(C)(=O)=O | CN(C)C[S] + [CH2]S(C)(=O)=O | 77.4
- cyano: CS(=O)(=O)CSCC#N | [CH2]S(C)(=O)=O + N#CC[S] | 78.7
- aminomethyl: CS(=O)(=O)CSCCN | [CH2]S(C)(=O)=O + NCC[S] | 77.8
- ethyl: CCCSCS(C)(=O)=O | CCC[S] + [CH2]S(C)(=O)=O | 76.9
- H: CSCS(C)(=O)=O | C[S] + [CH2]S(C)(=O)=O | 76.3

## Imine formation with methylamine with CN

substituent: molecule | product | reaction enthalpy (kcal/mol)
- hydroxymethyl: O=C(CCO)Cc1ccccc1 | CN=C(CCO)Cc1ccccc1 + O | -0.8
- vinyl: C=CCC(=O)Cc1ccccc1 | C=CCC(Cc1ccccc1)=NC + O | -0.6
- carboxymethyl: O=C(O)CCC(=O)Cc1ccccc1 | CN=C(CCC(=O)O)Cc1ccccc1 + O | -0.9
- carbamoyl: NC(=O)CC(=O)Cc1ccccc1 | CN=C(CC(N)=O)Cc1ccccc1 + O | -0.7
- phosphono: O=C(Cc1ccccc1)CP(=O)(O)O | CN=C(Cc1ccccc1)CP(=O)(O)O + O | -3.2
- 4-aminophenyl: Nc1ccc(CC(=O)Cc2ccccc2)cc1 | CN=C(Cc1ccccc1)Cc1ccc(N)cc1 + O | 0.2
- nitro: O=C(Cc1ccccc1)C[N+](=O)[O-] | CN=C(Cc1ccccc1)C[N+](=O)[O-] + O | -2.1
- methoxycarbonyl: COC(=O)CC(=O)Cc1ccccc1 | CN=C(CC(=O)OC)Cc1ccccc1 + O | -1.3
- ethynyl: C#CCC(=O)Cc1ccccc1 | C#CCC(Cc1ccccc1)=NC + O | -0.5
- hydroxy: O=C(CO)Cc1ccccc1 | CN=C(CO)Cc1ccccc1 + O | -0.9
- acetamido: CC(=O)NCC(=O)Cc1ccccc1 | CN=C(CNC(C)=O)Cc1ccccc1 + O | -1.2
- carboxy: O=C(O)CC(=O)Cc1ccccc1 | CN=C(CC(=O)O)Cc1ccccc1 + O | -2.5
- H: (2-oxopropyl)benzene (CC(=O)Cc1ccccc1) | CN=C(C)Cc1ccccc1 + O | -0.8
- acetoxy: CC(=O)OCC(=O)Cc1ccccc1 | CN=C(COC(C)=O)Cc1ccccc1 + O | -1.5
- tert-butyl: CC(C)(C)CC(=O)Cc1ccccc1 | CN=C(Cc1ccccc1)CC(C)(C)C + O | 0.5
- bromo: O=C(CBr)Cc1ccccc1 | CN=C(CBr)Cc1ccccc1 + O | -1.8
- amino: NCC(=O)Cc1ccccc1 | CN=C(CN)Cc1ccccc1 + O | 0.2
- methylsulfonyl: CS(=O)(=O)CC(=O)Cc1ccccc1 | CN=C(Cc1ccccc1)CS(C)(=O)=O + O | -2.1
- chloro: O=C(CCl)Cc1ccccc1 | CN=C(CCl)Cc1ccccc1 + O | -1.8
- cyano: N#CCC(=O)Cc1ccccc1 | CN=C(CC#N)Cc1ccccc1 + O | -1.5
- hydroperoxy: O=C(COO)Cc1ccccc1 | CN=C(COO)Cc1ccccc1 + O | -0.7
- methylthio: CSCC(=O)Cc1ccccc1 | CN=C(CSC)Cc1ccccc1 + O | -0.6
- fluoro: O=C(CF)Cc1ccccc1 | CN=C(CF)Cc1ccccc1 + O | -1.2
- nitrosooxy: O=NOCC(=O)Cc1ccccc1 | CN=C(CON=O)Cc1ccccc1 + O | -1.1
- methoxy: COCC(=O)Cc1ccccc1 | CN=C(COC)Cc1ccccc1 + O | -0.6
- benzyl: O=C(CCc1ccccc1)Cc1ccccc1 | CN=C(CCc1ccccc1)Cc1ccccc1 + O | 1.2
- mercapto: O=C(CS)Cc1ccccc1 | CN=C(CS)Cc1ccccc1 + O | -1.0
- cyclopropyl: O=C(Cc1ccccc1)CC1CC1 | CN=C(Cc1ccccc1)CC1CC1 + O | 0.3
- phenyl: O=C(Cc1ccccc1)Cc1ccccc1 | CN=C(Cc1ccccc1)Cc1ccccc1 + O | -0.3
- trifluoromethyl: O=C(Cc1ccccc1)CC(F)(F)F | CN=C(Cc1ccccc1)CC(F)(F)F + O | -1.9
- ethyl: CCCC(=O)Cc1ccccc1 | CCCC(Cc1ccccc1)=NC + O | 0.0
- aminomethyl: NCCC(=O)Cc1ccccc1 | CN=C(CCN)Cc1ccccc1 + O | 0.8
- azido: [N-]=[N+]=NCC(=O)Cc1ccccc1 | CN=C(CN=[N+]=[N-])Cc1ccccc1 + O | -1.0
- isopropyl: CC(C)CC(=O)Cc1ccccc1 | CN=C(Cc1ccccc1)CC(C)C + O | 0.5
- methyl: CCC(=O)Cc1ccccc1 | CCC(Cc1ccccc1)=NC + O | 0.8
- dimethoxyphosphoryloxy: COP(=O)(OC)OCC(=O)Cc1ccccc1 | CN=C(COP(=O)(OC)OC)Cc1ccccc1 + O | -1.6
- silyl: O=C(C[SiH3])Cc1ccccc1 | CN=C(C[SiH3])Cc1ccccc1 + O | -0.7
- dimethylamino: CN(C)CC(=O)Cc1ccccc1 | CN=C(Cc1ccccc1)CN(C)C + O | -0.6